Bond dissociation enthalpies, computed (gas phase, 298.15 K, some bonds left out, from a machine-learned potential, ±0.6 kcal/mol)

**CC(=O)Oc1ncc(S(C)(=O)=O)cn1**

bond	radicals formed	bond dissociation enthalpy (kcal/mol)
C-S	CC(=O)Oc1ncc([S](=O)=O)cn1 + [CH3]	73.1
C-S	CC(=O)Oc1nc[c]cn1 + C[S](=O)=O	82.7
C-O	C[C]=O + CS(=O)(=O)c1cnc([O])nc1	89.5
C-C	[CH3] + CS(=O)(=O)c1cnc(O[C]=O)nc1	94.0
C-H	[CH2]C(=O)Oc1ncc(S(C)(=O)=O)cn1 + [H]	98.8
C-O	CC([O])=O + CS(=O)(=O)c1cn[c]nc1	101.7
C-H	[CH2]S(=O)(=O)c1cnc(OC(C)=O)nc1 + [H]	104.5
C-H	CC(=O)Oc1n[c]c(S(C)(=O)=O)cn1 + [H]	108.9

**CC(=O)Oc1ncc(S)cn1**

bond	radicals formed	bond dissociation enthalpy (kcal/mol)
C-O	C[C]=O + [O]c1ncc(S)cn1	80.5
S-H	CC(=O)Oc1ncc([S])cn1 + [H]	80.6
C-S	CC(=O)Oc1nc[c]cn1 + [SH]	89.0
C-H	[CH2]C(=O)Oc1ncc(S)cn1 + [H]	98.8
C-O	CC([O])=O + Sc1cn[c]nc1	101.2
C-H	CC(=O)Oc1n[c]c(S)cn1 + [H]	107.8